## Imine formation with methylamine with CN by substituent, computed (gas phase, 298.15 K, from a machine-learned potential, ±0.4 kcal/mol)

{"substituent": "isopropenyl", "molecule": "C=C(C)CC(=O)C1CC1", "product": "C=C(C)CC(=NC)C1CC1 + O", "reaction_enthalpy_kcal_per_mol": 1.5}
{"substituent": "4-methoxyphenyl", "molecule": "COc1ccc(CC(=O)C2CC2)cc1", "product": "CN=C(Cc1ccc(OC)cc1)C1CC1 + O", "reaction_enthalpy_kcal_per_mol": 1.7}
{"substituent": "H", "molecule": "CC(=O)C1CC1 (acetylcyclopropane)", "product": "CN=C(C)C1CC1 + O", "reaction_enthalpy_kcal_per_mol": 2.0}
{"substituent": "ethynyl", "molecule": "C#CCC(=O)C1CC1", "product": "C#CCC(=NC)C1CC1 + O", "reaction_enthalpy_kcal_per_mol": 2.1}
{"substituent": "methylthio", "molecule": "CSCC(=O)C1CC1", "product": "CN=C(CSC)C1CC1 + O", "reaction_enthalpy_kcal_per_mol": 3.3}